Calculated positions (Å), molecules relaxed and distorted. Atoms in the order of the SMILES, hydrogens last

# COC/C=C\[C@H](O)[N+](=O)[O-]

Relaxed:
19
positions
C 0.028 -2.029 0.769
O -0.521 -1.489 -0.425
C -1.637 -0.646 -0.186
C -1.293 0.670 0.469
C -0.291 1.503 0.181
C 0.757 1.366 -0.892
O 0.569 0.439 -1.866
N 2.073 1.089 -0.123
O 2.443 -0.068 -0.046
O 2.611 2.053 0.394
H 0.349 -1.239 1.449
H 0.891 -2.619 0.479
H -0.710 -2.663 1.264
H -2.093 -0.476 -1.160
H -2.360 -1.176 0.437
H -1.953 0.973 1.274
H -0.183 2.401 0.777
H 0.945 2.333 -1.351
H 0.372 -0.419 -1.444

0.555 eV higher:
19
positions
C 0.028 -2.029 0.769
O -0.521 -1.489 -0.425
C -1.637 -0.646 -0.186
C -1.293 0.670 0.469
C -0.291 1.503 0.181
C 0.757 1.366 -0.892
O 0.569 0.439 -1.866
N 2.036 1.204 -0.131
O 2.443 -0.068 -0.046
O 2.611 2.053 0.394
H 0.349 -1.239 1.449
H 0.891 -2.619 0.479
H -0.710 -2.663 1.264
H -2.093 -0.476 -1.160
H -2.360 -1.176 0.437
H -1.953 0.973 1.274
H -0.183 2.401 0.777
H 0.945 2.333 -1.351
H 0.372 -0.419 -1.444

# O=c1cc(S)cc[nH]1

2.920 eV higher:
13
positions
O -2.276 0.793 -1.031
C -1.286 0.321 -0.708
C -0.989 -0.486 0.508
C 0.415 -0.580 0.824
S 0.598 -1.712 2.287
C 1.373 -0.026 0.199
C 1.179 0.726 -0.885
N -0.028 1.000 -1.240
H -1.823 -0.788 1.121
H -0.536 -1.925 2.582
H 2.431 -0.242 0.368
H 1.845 1.007 -1.531
H -0.428 1.565 -2.130

Relaxed:
13
positions
O -2.389 0.789 -1.134
C -1.288 0.490 -0.700
C -1.027 -0.364 0.438
C 0.243 -0.636 0.849
S 0.625 -1.662 2.220
C 1.369 -0.080 0.162
C 1.135 0.719 -0.904
N -0.136 0.986 -1.312
H -1.895 -0.765 0.938
H -0.638 -1.952 2.546
H 2.378 -0.285 0.481
H 1.926 1.179 -1.477
H -0.303 1.581 -2.106